Conformers of CO[C@]1(CS[C@H]2CCCCN2)CCN[C@H](CC(C)=O)C1, computed (isolated molecules, atoms numbered as in the SMILES, hydrogens last, from a machine-learned potential, ±0.1 kcal/mol):

{"conformer": "1", "shape": "C1-O2-C3-C4 -71°; O2-C3-C4-S5 -65°; C3-C4-S5-C6 76°; C4-S5-C6-C7 146°; N14-C15-C16-C17 -60°; hydrogen bond N11-H···O2 2.06 Å", "energy_above_the_lowest_kcal_per_mol": 0.00}
{"conformer": "2", "shape": "C1-O2-C3-C4 59°; O2-C3-C4-S5 50°; C3-C4-S5-C6 162°; C4-S5-C6-C7 175°; N14-C15-C16-C17 64°; hydrogen bond N14-H···O19 2.28 Å", "energy_above_the_lowest_kcal_per_mol": 2.06}
{"conformer": "3", "shape": "C1-O2-C3-C4 67°; O2-C3-C4-S5 179°; C3-C4-S5-C6 -89°; C4-S5-C6-C7 175°; N14-C15-C16-C17 64°", "energy_above_the_lowest_kcal_per_mol": 3.08}
{"conformer": "4", "shape": "C1-O2-C3-C4 -63°; O2-C3-C4-S5 -178°; C3-C4-S5-C6 -168°; C4-S5-C6-C7 174°; N14-C15-C16-C17 52°", "energy_above_the_lowest_kcal_per_mol": 3.71}
{"conformer": "5", "shape": "C1-O2-C3-C4 51°; O2-C3-C4-S5 53°; C3-C4-S5-C6 -166°; C4-S5-C6-C7 -58°; N14-C15-C16-C17 -68°; hydrogen bond N14-H···O19 2.21 Å", "energy_above_the_lowest_kcal_per_mol": 3.89}